# Effects of one substituent, calculated (isolated molecules, 298.15 K, ±0.5 kcal/mol)

## Bond dissociation enthalpy

substituent: molecule; product; bond dissociation enthalpy (kcal/mol)
nitro: O=[N+]([O-])CC(O)CCO; [O]C(CCO)C[N+](=O)[O-] + [H]; 109.5
isopropyl: CC(C)CC(O)CCO; CC(C)CC([O])CCO + [H]; 106.3
fluoro: OCCC(O)CF; [O]C(CF)CCO + [H]; 109.1
bromo: OCCC(O)CBr; [O]C(CBr)CCO + [H]; 108.1
hydroxy: OCCC(O)CO; [O]C(CO)CCO + [H]; 107.1

4-methoxyphenyl: C=CC(OC(=O)CF)c1ccc(OC)cc1; C=CC(O[C]=O)c1ccc(OC)cc1 + [CH2]F; 90.5
H: C=CCOC(=O)CF; C=CCO[C]=O + [CH2]F; 90.8
carboxy: C=CC(OC(=O)CF)C(=O)O; C=CC(O[C]=O)C(=O)O + [CH2]F; 92.4
cyclopropyl: C=CC(OC(=O)CF)C1CC1; C=CC(O[C]=O)C1CC1 + [CH2]F; 90.2
4-cyanophenyl: C=CC(OC(=O)CF)c1ccc(C#N)cc1; C=CC(O[C]=O)c1ccc(C#N)cc1 + [CH2]F; 91.0

## Deprotonation enthalpy

substituent: molecule; product; deprotonation enthalpy (kcal/mol)
silyl: O=C1CCCC1[SiH3]; O=C1CCC[C-]1[SiH3]; 353.8
fluoromethyl: O=C1CCCC1CF; O=C1CCC[C-]1CF; 356.3
4-fluorophenyl: O=C1CCCC1c1ccc(F)cc1; O=C1CCC[C-]1c1ccc(F)cc1; 345.3
carboxy: O=C(O)C1CCCC1=O; O=C(O)[C-]1CCCC1=O; 331.1
nitro: O=C1CCCC1[N+](=O)[O-]; O=C1CCC[C-]1[N+](=O)[O-]; 334.9